## Calculated isomers (isolated molecules, 298.15 K, ±0.03 eV)

### C12H18O

isomer,relative enthalpy (eV)
CC(C)CCCOc1ccccc1,0.000
COC(C)(C)CCc1ccccc1,0.041
CC(C)(C)c1ccc(C2CCC2)o1,0.754
C#CC[C@@H]1CC[C@@H](CC(C)=O)CC1,1.091
C=C(C#CC)CO/C=C/C(C)(C)C,2.659

### C10H9ClN4O2S

isomer,relative enthalpy (eV)
CC(=O)Nc1ncc(Cl)c2ncnc(OCS)c12,0.000
O=CNNc1ncc(Cl)c(SCc2ccoc2)n1,1.673
Cc1cccc(Cl)c1S(=O)(=O)Nc1cnncn1,2.041